## Bond strengths (computed, gas phase, 298.15 K, machine-learned potential, ±0.02 eV)

### CC(=O)Oc1cccc(NC(=O)CCO)c1

bond  radicals formed                        bond dissociation enthalpy (eV)
C-C   [CH3] + O=[C]Oc1cccc(NC(=O)CCO)c1      4.038
C-O   C[C]=O + [O]c1cccc(NC(=O)CCO)c1        3.311
C-O   CC([O])=O + O=C(CCO)Nc1c[c]ccc1        4.334
C-N   CC(=O)Oc1c[c]ccc1 + [NH]C(=O)CCO       4.822
C-N   CC(=O)Oc1cccc([NH])c1 + O=[C]CCO       3.688
C-C   CC(=O)Oc1cccc(N[C]=O)c1 + [CH2]CO      3.917
C-C   [CH2]C(=O)Nc1cccc(OC(C)=O)c1 + [CH2]O  3.700
C-O   [CH2]CC(=O)Nc1cccc(OC(C)=O)c1 + [OH]   4.178
C-H   [CH2]C(=O)Oc1cccc(NC(=O)CCO)c1 + [H]   4.269
C-H   CC(=O)Oc1[c]ccc(NC(=O)CCO)c1 + [H]     4.957
C-H   CC(=O)Oc1c[c]cc(NC(=O)CCO)c1 + [H]     4.902
C-H   CC(=O)Oc1cc[c]c(NC(=O)CCO)c1 + [H]     4.931
N-H   CC(=O)Oc1cccc([N]C(=O)CCO)c1 + [H]     4.195
C-H   CC(=O)Oc1cccc(NC(=O)[CH]CO)c1 + [H]    4.148
C-H   CC(=O)Oc1cccc(NC(=O)C[CH]O)c1 + [H]    4.086
O-H   CC(=O)Oc1cccc(NC(=O)CC[O])c1 + [H]     4.631
C-H   CC(=O)Oc1[c]c(NC(=O)CCO)ccc1 + [H]     4.906

### CC1(S(C)(=O)=O)OCCO1

bond  radicals formed                 bond dissociation enthalpy (eV)
C-C   [CH3] + CS(=O)(=O)[C]1OCCO1     3.966
C-S   C[C]1OCCO1 + C[S](=O)=O         2.851
C-S   CC1([S](=O)=O)OCCO1 + [CH3]     2.869
C-H   [CH2]C1(S(C)(=O)=O)OCCO1 + [H]  4.495
C-H   [CH2]S(=O)(=O)C1(C)OCCO1 + [H]  4.516
C-H   CC1(S(C)(=O)=O)O[CH]CO1 + [H]   4.206

### CSCCC(Cl)C(F)F

bond  radicals formed            bond dissociation enthalpy (eV)
C-S   [CH3] + FC(F)C(Cl)CC[S]    3.184
C-S   C[S] + [CH2]CC(Cl)C(F)F    3.189
C-C   [CH2]SC + [CH2]C(Cl)C(F)F  3.588
C-C   [CH2]CSC + FC(F)[CH]Cl     3.878
C-Cl  CSCC[CH]C(F)F + [Cl]       3.644
C-C   CSCC[CH]Cl + F[CH]F        3.972
C-F   CSCCC(Cl)[CH]F + [F]       5.153
C-H   [CH2]SCCC(Cl)C(F)F + [H]   4.047
C-H   CS[CH]CC(Cl)C(F)F + [H]    4.033
C-H   CSC[CH]C(Cl)C(F)F + [H]    4.258
C-H   CSCC[C](Cl)C(F)F + [H]     4.213
C-H   CSCCC(Cl)[C](F)F + [H]     4.391